Calculated bond lengths and angles (gas phase, atoms numbered as in the SMILES, hydrogens last):

C=C(C)C[C@H](S)C=O:

bond: length (Å)
- C1=C2: 1.334
- C2-C3: 1.500
- C2-C4: 1.506
- C4-C5: 1.530
- C5-S6: 1.819
- C5-C7: 1.506
- C7=O8: 1.206
- C1-H9: 1.082
- C1-H10: 1.081
- C3-H11: 1.091
- C3-H12: 1.087
- C3-H13: 1.091
- C4-H14: 1.093
- C4-H15: 1.092
- C5-H16: 1.087
- S6-H17: 1.338
- C7-H18: 1.105

angle: value (degrees)
- C1-C2-C3: 122.3
- C1-C2-C4: 120.9
- C3-C2-C4: 116.8
- C2-C4-C5: 112.0
- C4-C5-S6: 107.7
- C4-C5-C7: 111.0
- S6-C5-C7: 107.5
- C5-C7-O8: 123.7

C=C[C@H](C=O)CC(C)(C)C:

bond: length (Å)
- C1=C2: 1.332
- C2-C3: 1.506
- C3-C4: 1.519
- C4=O5: 1.206
- C3-C6: 1.529
- C6-C7: 1.537
- C7-C8: 1.528
- C7-C9: 1.528
- C7-C10: 1.527
- C1-H11: 1.082
- C1-H12: 1.080
- C2-H13: 1.085
- C3-H14: 1.093
- C4-H15: 1.105
- C6-H16: 1.092
- C6-H17: 1.093
- C8-H18: 1.091
- C8-H19: 1.091
- C8-H20: 1.091
- C9-H21: 1.091
- C9-H22: 1.091
- C9-H23: 1.091
- C10-H24: 1.091
- C10-H25: 1.092
- C10-H26: 1.089

angle: value (degrees)
- C1-C2-C3: 124.6
- C2-C3-C4: 105.2
- C2-C3-C6: 111.8
- C4-C3-C6: 112.9
- C3-C4-O5: 124.8
- C3-C6-C7: 115.8
- C6-C7-C8: 107.5
- C6-C7-C9: 110.4
- C6-C7-C10: 111.7
- C8-C7-C9: 108.7
- C8-C7-C10: 109.0
- C9-C7-C10: 109.4

C=C[C@H](C=O)CC1CCC1:

bond: length (Å)
- C1=C2: 1.332
- C2-C3: 1.503
- C3-C4: 1.516
- C4=O5: 1.206
- C3-C6: 1.524
- C6-C7: 1.512
- C7-C8: 1.545
- C8-C9: 1.544
- C9-C10: 1.544
- C10-C7: 1.547
- C1-H11: 1.080
- C1-H12: 1.082
- C2-H13: 1.086
- C3-H14: 1.097
- C4-H15: 1.106
- C6-H16: 1.092
- C6-H17: 1.093
- C7-H18: 1.092
- C8-H19: 1.091
- C8-H20: 1.088
- C9-H21: 1.089
- C9-H22: 1.087
- C10-H23: 1.089
- C10-H24: 1.092

angle: value (degrees)
- C1-C2-C3: 124.6
- C2-C3-C4: 108.1
- C2-C3-C6: 112.8
- C4-C3-C6: 112.1
- C3-C4-O5: 124.7
- C3-C6-C7: 112.1
- C6-C7-C8: 118.8
- C6-C7-C10: 118.4
- C8-C7-C10: 88.1
- C7-C8-C9: 88.3
- C8-C9-C10: 88.2
- C9-C10-C7: 88.2

C=C[C@H](C=O)CS(C)(=O)=O:

bond: length (Å)
- C1=C2: 1.332
- C2-C3: 1.506
- C3-C4: 1.515
- C4=O5: 1.207
- C3-C6: 1.522
- C6-S7: 1.799
- S7-C8: 1.764
- S7=O9: 1.437
- S7=O10: 1.434
- C1-H11: 1.082
- C1-H12: 1.080
- C2-H13: 1.085
- C3-H14: 1.091
- C4-H15: 1.102
- C6-H16: 1.089
- C6-H17: 1.088
- C8-H18: 1.087
- C8-H19: 1.088
- C8-H20: 1.085

angle: value (degrees)
- C1-C2-C3: 123.9
- C2-C3-C4: 107.3
- C2-C3-C6: 111.0
- C4-C3-C6: 111.9
- C3-C4-O5: 123.8
- C3-C6-S7: 112.7
- C6-S7-C8: 105.3
- C6-S7-O9: 107.7
- C6-S7-O10: 107.2
- C8-S7-O9: 108.1
- C8-S7-O10: 107.7
- O9-S7-O10: 119.9